# Electron affinities of radicals (calculated, isolated molecules, 298.15 K, ±2 kJ/mol)

radical: anion; electron affinity (kJ/mol)
- [C]#CC1CC1S(C)(=O)=O: [C-]#CC1CC1S(C)(=O)=O; 330.4
- C#CC1C[C]1S(C)(=O)=O: C#CC1C[C-]1S(C)(=O)=O; 241.3
- C#CC1CC1S([CH2])(=O)=O: C#CC1CC1S([CH2-])(=O)=O; 232.7
- [CH2]S(=O)(=O)c1cccc(SC)c1C1CC1: [CH2-]S(=O)(=O)c1cccc(SC)c1C1CC1; 232.5
- [NH]C(=O)c1ccc(C(F)(F)F)s1: [NH-]C(=O)c1ccc(C(F)(F)F)s1; 340.9
- [O]c1nonc1C=O: O=Cc1nonc1[O-]; 355.2
- [C]#CCC#CCC(N)=O: [C-]#CCC#CCC(N)=O; 344.8
- C#CCC#C[CH]C(N)=O: C#CCC#C[CH-]C(N)=O; 186.8
- C#CCC#CCC([NH])=O: C#CCC#CCC([NH-])=O; 294.0
- [CH2]C(=O)C1CN(Cl)CCO1: [CH2-]C(=O)C1CN(Cl)CCO1; 206.1
- [O]C(=O)C1CC(F)OC1=O: O=C([O-])C1CC(F)OC1=O; 404.6
- O=C(O)[C]1CC(F)OC1=O: O=C(O)[C-]1CC(F)OC1=O; 326.3
- [C]#CCC=Cc1cccc(CC=C)c1: [C-]#CCC=Cc1cccc(CC=C)c1; 297.4
- COC(=O)[CH]C(=O)NCC(F)(F)F: COC(=O)[CH-]C(=O)NCC(F)(F)F; 287.5
- COC(=O)CC(=O)[N]CC(F)(F)F: COC(=O)CC(=O)[N-]CC(F)(F)F; 342.4